## Calculated electron affinities of radicals (isolated molecules, 298.15 K, ±0.6 kcal/mol)

radical,anion,electron affinity (kcal/mol)
O=C([CH]C(F)(F)F)NCC(F)(F)F,O=C([CH-]C(F)(F)F)NCC(F)(F)F,66.3
O=C(CC(F)(F)F)[N]CC(F)(F)F,O=C(CC(F)(F)F)[N-]CC(F)(F)F,85.4
[O]C(=CC(=O)CF)c1ccc([N+](=O)[O-])cc1,O=C(C=C([O-])c1ccc([N+](=O)[O-])cc1)CF,84.9